# Proton affinities, computed (isolated molecules, 298.15 K, ±0.6 kcal/mol)

## CC(=O)NC=CCCc1ccccc1

| ion formed | atom | proton affinity (kcal/mol) |
| --- | --- | --- |
| CC(=[OH+])NC=CCCc1ccccc1 | O | 219.1 |

## NCC(O)C=Cc1ccncc1

| ion formed | atom | proton affinity (kcal/mol) |
| --- | --- | --- |
| NCC(O)C=Cc1cc[nH+]cc1 | N | 231.6 |
| [NH3+]CC(O)C=Cc1ccncc1 | N | 220.7 |

## CC(=O)OCOP(=O)(O)OP(=O)(O)O

| ion formed | atom | proton affinity (kcal/mol) |
| --- | --- | --- |
| CC(=O)OCOP(=O)(O)OP(O)(O)=[OH+] | O | 214.6 |
| CC(=O)OCOP(O)(=[OH+])OP(=O)(O)O | O | 211.8 |
| CC(=O)OC[OH+]P(=O)(O)OP(=O)(O)O | O | 178.8 |